Computed enthalpies of homolysis of COP(=O)(O)OCCCO (gas phase, 298.15 K, from a machine-learned potential, ±0.5 kcal/mol)

bond: radicals formed | enthalpy of homolysis (kcal/mol)
C-O: [CH3] + [O]P(=O)(O)OCCCO | 93.4
O-P: C[O] + O=[P](O)OCCCO | 113.2
O-P: CO[P](=O)OCCCO + [OH] | 123.9
O-P: CO[P](=O)O + [O]CCCO | 117.2
C-O: COP([O])(=O)O + [CH2]CCO | 98.1
C-C: [CH2]OP(=O)(O)OC + [CH2]CO | 95.8
C-C: [CH2]COP(=O)(O)OC + [CH2]O | 92.5
C-O: [CH2]CCOP(=O)(O)OC + [OH] | 99.7
C-H: [CH2]OP(=O)(O)OCCCO + [H] | 101.7
O-H: COP([O])(=O)OCCCO + [H] | 115.4
C-H: COP(=O)(O)O[CH]CCO + [H] | 98.3
C-H: COP(=O)(O)OC[CH]CO + [H] | 98.8
C-H: COP(=O)(O)OCC[CH]O + [H] | 97.0
O-H: COP(=O)(O)OCCC[O] + [H] | 109.6